Bond lengths and angles of O=C/C=C/C=C/C(F)(F)F, calculated (gas phase, atoms numbered as in the SMILES, hydrogens last)

bond: length (Å)
O1=C2: 1.211
C2-C3: 1.467
C3=C4: 1.343
C4-C5: 1.449
C5=C6: 1.336
C6-C7: 1.491
C7-F8: 1.334
C7-F9: 1.340
C7-F10: 1.339

angle: value (degrees)
O1-C2-C3: 123.8
C2-C3-C4: 120.7
C3-C4-C5: 123.3
C4-C5-C6: 122.7
C5-C6-C7: 122.9
C6-C7-F8: 112.8
C6-C7-F9: 111.0
C6-C7-F10: 111.1
F8-C7-F9: 107.5
F8-C7-F10: 107.5
F9-C7-F10: 106.8